Reaction enthalpies from bond strengths, computed (gas phase, 298.15 K, bond dissociation enthalpies in kJ/mol, ±1.6 kJ/mol)

FCBr + water (O) -> OC(F)Br + hydrogen ([H][H])
Broken: C-H in FCBr 416.6, O-H in water (O) 496.4
Formed: C-O in OC(F)Br 436.3, H-H in hydrogen ([H][H]) 435.4
ΔH = 913.0 - 871.7 = 41.3 kJ/mol